**Conformers of C[Si](C)(C)[C@@H](S)c1nnco1 (computed, gas phase, atoms numbered as in the SMILES, hydrogens last, ±0.1 kcal/mol)**

conformer: shape, relative energy (kcal/mol)
1: C1-Si2-C5-S6 -56°; Si2-C5-S6-H22 57°; Si2-C5-C7-N8 -28°, 0.00
2: C1-Si2-C5-S6 -55°; Si2-C5-S6-H22 -166°; Si2-C5-C7-N8 -14°, 0.41